Isomers (computed, isolated molecules, 298.15 K):

**C6H7Cl (±1.4 kJ/mol)**

| isomer | ΔH relative to the lowest isomer listed (kJ/mol) |
| --- | --- |
| C=C(C)[C@H]1C=C1Cl | 76.3 |
| C#CC[C@H]1C[C@@H]1Cl | 31.4 |
| C=C(C)CC#CCl | 20.5 |
| C#CC[C@H](Cl)C=C | 0.0 |

**C9H14OS (±0.9 kJ/mol)**

| isomer | ΔH relative to the lowest isomer listed (kJ/mol) |
| --- | --- |
| C=C/C=C\CO[C@H](C=C)SC | 9.7 |
| C=C/C=C/CO[C@H](C=C)SC | 0.0 |

**C6H8N4O2 (±0.9 kJ/mol)**

| isomer | ΔH relative to the lowest isomer listed (kJ/mol) |
| --- | --- |
| CC(=O)Nc1ccn(/C=N/O)n1 | 1.7 |
| CC(=O)Nc1ccn(/C=N\O)n1 | 0.0 |

**C14H27N5O3 (±1.3 kJ/mol)**

| isomer | ΔH relative to the lowest isomer listed (kJ/mol) |
| --- | --- |
| COC[C@](C[C@H](O)C(C)=O)(CC(C)(C)C)n1nnnc1CN | 1.0 |
| COC[C@](C[C@@H](O)C(C)=O)(CC(C)(C)C)n1nnnc1CN | 0.0 |

**C9H15F2NO2S (±3 kJ/mol)**

| isomer | ΔH relative to the lowest isomer listed (kJ/mol) |
| --- | --- |
| CCC(F)(F)S[C@H]1CCCC[C@@H]1[N+](=O)[O-] | 219.5 |
| C[C@H]1CCS[C@]1(C(=O)O)N(C)CC(F)F | 0.0 |

**C8H12O3 (±2 kJ/mol)**

| isomer | ΔH relative to the lowest isomer listed (kJ/mol) |
| --- | --- |
| C=CO[C@H](/C=C/[C@H]1CO1)OC | 326.0 |
| C#CCCC(=O)C[C@H](O)CO | 195.7 |
| CC(=O)O/C=C/OCC1CC1 | 183.8 |
| C#C[C@H](O)C(=O)OCC(C)C | 177.1 |
| COCC=C=CCCC(=O)O | 162.7 |
| C=CC[C@H](O)/C=C\C(=O)CO | 155.1 |
| COC(C)(OC)c1ccco1 | 150.4 |
| COC(=O)CC(=O)C1CCC1 | 83.6 |
| C=C(C)C(=O)CCC(=O)CO | 71.4 |
| O=C1O[C@H](C2CC2)C[C@@H]1CO | 69.5 |
| CC(=O)O[C@H]1CC[C@@H]1C(C)=O | 42.0 |
| O=C(O)[C@H]1C=CCC[C@@H]1CO | 0.0 |